**Bond dissociation enthalpies (computed, gas phase, 298.15 K, from a machine-learned potential, ±0.6 kcal/mol)**

C=CCN(C)c1cc(C#N)cn1C(SC)N(C(N)=O)[Si](C)(C)C:

{"bond": "C-C", "radicals_formed": "vinyl radical ([CH]=C) + [CH2]N(C)c1cc(C#N)cn1C(SC)N(C(N)=O)[Si](C)(C)C", "bond_dissociation_enthalpy_kcal_per_mol": 94.5}
{"bond": "C-N", "radicals_formed": "allyl radical ([CH2]C=C) + C[N]c1cc(C#N)cn1C(SC)N(C(N)=O)[Si](C)(C)C", "bond_dissociation_enthalpy_kcal_per_mol": 48.0}
{"bond": "C-N", "radicals_formed": "C=CC[N]c1cc(C#N)cn1C(SC)N(C(N)=O)[Si](C)(C)C + methyl radical ([CH3])", "bond_dissociation_enthalpy_kcal_per_mol": 62.0}
{"bond": "C-N", "radicals_formed": "C=CC[N]C + CSC(N(C(N)=O)[Si](C)(C)C)n1[c]cc(C#N)c1", "bond_dissociation_enthalpy_kcal_per_mol": 105.1}
{"bond": "C-C", "radicals_formed": "C=CCN(C)c1c[c]cn1C(SC)N(C(N)=O)[Si](C)(C)C + [C]#N", "bond_dissociation_enthalpy_kcal_per_mol": 142.3}
{"bond": "C-N", "radicals_formed": "C=CCN(C)C1=CC(C#N)=C[N]1 + CS[CH]N(C(N)=O)[Si](C)(C)C", "bond_dissociation_enthalpy_kcal_per_mol": 51.7}
{"bond": "C-S", "radicals_formed": "C=CCN(C)c1cc(C#N)cn1[CH]N(C(N)=O)[Si](C)(C)C + C[S]", "bond_dissociation_enthalpy_kcal_per_mol": 62.9}
{"bond": "C-S", "radicals_formed": "C=CCN(C)c1cc(C#N)cn1C([S])N(C(N)=O)[Si](C)(C)C + methyl radical ([CH3])", "bond_dissociation_enthalpy_kcal_per_mol": 71.5}
{"bond": "C-N", "radicals_formed": "C=CCN(C)c1cc(C#N)cn1[CH]SC + C[Si](C)(C)[N]C(N)=O", "bond_dissociation_enthalpy_kcal_per_mol": 81.7}
{"bond": "C-N", "radicals_formed": "C=CCN(C)c1cc(C#N)cn1C([N][Si](C)(C)C)SC + N[C]=O", "bond_dissociation_enthalpy_kcal_per_mol": 93.9}
{"bond": "C-N", "radicals_formed": "C=CCN(C)c1cc(C#N)cn1C(SC)N([C]=O)[Si](C)(C)C + amino radical ([NH2])", "bond_dissociation_enthalpy_kcal_per_mol": 95.1}
{"bond": "N-Si", "radicals_formed": "C=CCN(C)c1cc(C#N)cn1C([N]C(N)=O)SC + C[Si](C)C", "bond_dissociation_enthalpy_kcal_per_mol": 109.5}
{"bond": "C-Si", "radicals_formed": "C=CCN(C)c1cc(C#N)cn1C(SC)N(C(N)=O)[Si](C)C + methyl radical ([CH3])", "bond_dissociation_enthalpy_kcal_per_mol": 92.9}
{"bond": "C-H", "radicals_formed": "[CH]=CCN(C)c1cc(C#N)cn1C(SC)N(C(N)=O)[Si](C)(C)C + hydrogen atom ([H])", "bond_dissociation_enthalpy_kcal_per_mol": 111.2}
{"bond": "C-H", "radicals_formed": "C=[C]CN(C)c1cc(C#N)cn1C(SC)N(C(N)=O)[Si](C)(C)C + hydrogen atom ([H])", "bond_dissociation_enthalpy_kcal_per_mol": 108.7}
{"bond": "C-H", "radicals_formed": "C=C[CH]N(C)c1cc(C#N)cn1C(SC)N(C(N)=O)[Si](C)(C)C + hydrogen atom ([H])", "bond_dissociation_enthalpy_kcal_per_mol": 78.4}
{"bond": "C-H", "radicals_formed": "[CH2]N(CC=C)c1cc(C#N)cn1C(SC)N(C(N)=O)[Si](C)(C)C + hydrogen atom ([H])", "bond_dissociation_enthalpy_kcal_per_mol": 94.5}
{"bond": "C-H", "radicals_formed": "C=CCN(C)c1[c]c(C#N)cn1C(SC)N(C(N)=O)[Si](C)(C)C + hydrogen atom ([H])", "bond_dissociation_enthalpy_kcal_per_mol": 120.5}
{"bond": "C-H", "radicals_formed": "C=CCN(C)c1cc(C#N)[c]n1C(SC)N(C(N)=O)[Si](C)(C)C + hydrogen atom ([H])", "bond_dissociation_enthalpy_kcal_per_mol": 119.2}
{"bond": "C-H", "radicals_formed": "C=CCN(C)c1cc(C#N)cn1[C](SC)N(C(N)=O)[Si](C)(C)C + hydrogen atom ([H])", "bond_dissociation_enthalpy_kcal_per_mol": 85.1}
{"bond": "C-H", "radicals_formed": "[CH2]SC(N(C(N)=O)[Si](C)(C)C)n1cc(C#N)cc1N(C)CC=C + hydrogen atom ([H])", "bond_dissociation_enthalpy_kcal_per_mol": 95.6}
{"bond": "N-H", "radicals_formed": "C=CCN(C)c1cc(C#N)cn1C(SC)N(C([NH])=O)[Si](C)(C)C + hydrogen atom ([H])", "bond_dissociation_enthalpy_kcal_per_mol": 108.6}
{"bond": "C-H", "radicals_formed": "[CH2][Si](C)(C)N(C(N)=O)C(SC)n1cc(C#N)cc1N(C)CC=C + hydrogen atom ([H])", "bond_dissociation_enthalpy_kcal_per_mol": 99.9}

O=[N+]([O-])c1ccc(F)cc1:

{"bond": "C-F", "radicals_formed": "O=[N+]([O-])c1cc[c]cc1 + fluorine atom ([F])", "bond_dissociation_enthalpy_kcal_per_mol": 126.6}
{"bond": "C-H", "radicals_formed": "O=[N+]([O-])c1[c]cc(F)cc1 + hydrogen atom ([H])", "bond_dissociation_enthalpy_kcal_per_mol": 115.9}
{"bond": "C-H", "radicals_formed": "O=[N+]([O-])c1c[c]c(F)cc1 + hydrogen atom ([H])", "bond_dissociation_enthalpy_kcal_per_mol": 116.1}
{"bond": "C-N", "radicals_formed": "O=[N+][O-] + Fc1cc[c]cc1", "bond_dissociation_enthalpy_kcal_per_mol": 73.9}